# Calculated interaction energies of O=C1C[C@@H](F)N1 and CBr (bromomethane), H···Br (gas phase, molecules kept rigid in the shapes that they have in contact, zero with the same shapes far apart, ±0.004 eV)

distance (Å): energy (eV)
2.24: -0.112
2.44: -0.228
2.64: -0.254
2.84: -0.240
3.04: -0.210
3.34: -0.163
3.64: -0.124
4.14: -0.078
4.64: -0.051
5.64: -0.024
6.64: -0.013
8.64: -0.006